Distorted molecules, calculated forces (eV/Å, ±0.009) and positions (Å). Atoms in the order of the SMILES, hydrogens last

C=CCc1cccc(Cc2ccncc2)c1

Energy above the relaxed shape: 0.154 eV

atom Fx Fy Fz x y z
C1 -0.033 0.021 0.010 1.430 -3.118 -1.049
C2 -0.019 0.014 0.013 1.853 -2.702 -2.241
C3 0.031 0.020 0.005 1.354 -1.484 -2.974
C4 -0.028 -0.014 -0.006 0.310 -0.703 -2.229
C5 -0.050 -0.017 -0.002 -1.042 -0.993 -2.385
C6 0.085 -0.025 -0.043 -2.002 -0.296 -1.655
C7 2.548 -1.833 -1.963 -1.617 0.695 -0.763
C8 0.065 -0.053 -0.042 -0.267 1.002 -0.594
C9 -0.046 0.002 -0.004 0.150 2.063 0.395
C10 -0.005 0.004 -0.013 -0.181 1.681 1.816
C11 0.003 0.009 0.013 -0.992 2.474 2.617
C12 0.021 -0.040 0.002 -1.272 2.068 3.918
N13 -0.003 0.023 -0.009 -0.804 0.943 4.462
C14 -0.004 0.016 -0.028 -0.023 0.185 3.685
C15 -0.005 -0.015 0.028 0.309 0.503 2.376
C16 0.036 0.022 0.009 0.680 0.297 -1.329
H17 0.023 -0.012 -0.016 0.662 -2.587 -0.502
H18 0.010 -0.008 0.006 1.842 -4.009 -0.598
H19 0.014 -0.007 -0.012 2.621 -3.269 -2.755
H20 0.002 -0.003 0.000 0.957 -1.798 -3.943
H21 -0.011 -0.015 0.000 2.208 -0.837 -3.195
H22 0.012 0.011 0.002 -1.345 -1.771 -3.074
H23 0.000 0.001 0.002 -3.050 -0.528 -1.784
H24 -2.670 1.903 2.039 -2.304 1.187 -0.236
H25 0.012 -0.004 0.006 -0.343 3.007 0.158
H26 0.021 0.004 -0.009 1.224 2.232 0.310
H27 0.001 -0.007 -0.003 -1.405 3.401 2.241
H28 -0.013 0.014 0.012 -1.904 2.675 4.553
H29 0.004 -0.002 0.001 0.350 -0.726 4.135
H30 0.004 -0.003 -0.001 0.933 -0.165 1.796
H31 -0.001 -0.002 0.002 1.732 0.528 -1.202

C#CC/C=C\c1cccc(C(C)=O)c1

Energy above the relaxed shape: 0.469 eV

atom Fx Fy Fz x y z
C1 -1.086 0.454 0.989 3.094 1.352 -1.342
C2 2.131 -0.619 -2.008 2.268 1.769 -0.541
C3 -1.765 -0.655 0.156 1.329 2.285 0.407
C4 -2.122 -2.053 0.318 1.483 1.647 1.748
C5 0.695 0.725 -0.456 0.690 0.630 2.209
C6 1.480 0.533 0.220 -0.384 -0.097 1.473
C7 -1.158 0.326 2.272 -1.529 -0.500 2.104
C8 -1.013 -0.225 1.337 -2.546 -1.168 1.435
C9 2.376 1.589 0.935 -2.431 -1.496 0.113
C10 0.393 -0.162 -0.272 -1.254 -1.109 -0.539
C11 1.125 0.531 0.374 -1.129 -1.452 -1.988
C12 0.244 -2.261 0.786 0.161 -1.113 -2.704
O13 -0.957 -0.549 -0.546 -2.027 -1.993 -2.571
C14 -1.448 -0.330 -0.235 -0.217 -0.456 0.144
H15 -0.175 0.082 0.192 3.803 0.978 -2.050
H16 0.272 1.181 -0.260 1.431 3.327 0.566
H17 0.955 0.111 0.544 0.288 2.123 -0.003
H18 0.717 0.420 0.348 2.201 2.025 2.427
H19 -0.166 -0.019 0.017 0.890 0.299 3.222
H20 0.289 -0.275 -1.438 -1.685 -0.258 3.200
H21 0.627 0.105 -0.471 -3.454 -1.430 2.008
H22 -1.949 -1.315 -1.473 -3.158 -1.997 -0.385
H23 0.339 1.872 0.000 0.397 -0.102 -2.669
H24 -0.403 0.319 0.057 1.007 -1.660 -2.242
H25 -0.244 0.036 -0.767 0.109 -1.490 -3.700
H26 0.845 0.181 -0.620 0.689 -0.216 -0.337

CC(=O)C/C=C(\O)CC(F)F

Energy above the relaxed shape: 1.354 eV

atom Fx Fy Fz x y z
C1 -1.631 -1.698 0.254 -1.945 2.127 -1.140
C2 -1.408 -1.399 -7.814 -1.921 0.787 -0.274
O3 0.793 2.652 2.252 -2.275 -0.276 -0.898
C4 0.610 0.270 3.992 -1.378 0.743 1.009
C5 0.636 -1.695 -0.488 0.093 0.425 1.031
C6 -0.997 3.189 0.104 0.512 -0.836 0.666
O7 2.912 -1.768 1.113 -0.306 -1.784 0.194
C8 1.734 -1.445 2.394 1.927 -1.171 0.660
C9 -0.417 1.817 -0.720 2.447 -1.529 -0.677
F10 2.771 -0.724 0.838 3.664 -1.995 -0.670
F11 -0.239 0.234 -0.396 2.504 -0.371 -1.405
H12 0.322 0.621 -0.170 -2.730 2.665 -0.593
H13 1.452 0.123 2.117 -2.401 1.950 -2.209
H14 -0.441 -0.110 -0.256 -0.981 2.646 -1.072
H15 0.137 0.930 -0.102 -1.562 1.636 1.576
H16 0.248 -0.798 0.038 -1.984 0.054 1.590
H17 -0.650 -0.355 -0.109 0.859 1.165 1.297
H18 -2.919 1.197 -1.054 -1.090 -1.411 -0.100
H19 -1.179 -0.942 -0.890 2.613 -0.403 1.161
H20 0.107 0.742 -0.388 2.018 -2.115 1.271
H21 -1.839 -0.840 -0.713 1.939 -2.250 -1.230

C=CC(C=C)OC(C)=N

Energy above the relaxed shape: 7.087 eV

atom Fx Fy Fz x y z
C1 -1.255 -3.089 -0.220 -1.224 0.029 -2.520
C2 6.370 3.111 2.548 -0.477 0.616 -1.666
C3 -13.254 -0.924 -2.227 0.660 -0.140 -0.539
C4 10.489 -0.352 -6.443 1.873 0.138 -0.814
C5 -6.216 0.192 2.665 2.936 0.427 -0.092
O6 -0.182 2.061 5.979 0.047 0.216 0.575
C7 5.447 0.110 -5.863 -1.099 -0.410 1.238
C8 3.292 -14.878 4.898 -1.149 0.269 2.498
N9 -5.341 -0.969 5.350 -1.544 -1.303 0.444
H10 -1.413 0.366 -1.592 -1.702 0.717 -3.132
H11 0.062 1.608 -0.445 -1.398 -1.090 -2.468
H12 -1.374 -2.003 0.041 -0.124 1.737 -1.710
H13 0.509 -2.326 -0.332 0.251 -1.054 -0.847
H14 -0.630 1.039 2.316 2.119 -0.224 -1.937
H15 -0.193 0.224 1.520 2.655 0.669 0.894
H16 6.125 0.586 -2.126 3.872 0.572 -0.203
H17 -2.860 14.813 -1.983 -1.307 1.107 2.380
H18 -2.232 -0.114 -1.795 -0.148 0.173 3.155
H19 -0.245 0.305 0.850 -1.957 -0.235 3.007
H20 2.897 0.240 -3.138 -2.497 -1.607 1.217